Computed conformers (isolated molecules, atoms numbered as in the SMILES, hydrogens last, machine-learned potential, ±0.4 kJ/mol):

Nc1ccc(C[C@@H](Cl)Oc2ccccc2)cc1

conformer	shape	energy above the lowest (kJ/mol)
1	H18-N1-C2-C3 28°; C4-C5-C6-C7 -90°; C5-C6-C7-Cl8 171°; C6-C7-O9-C10 160°; C7-O9-C10-C11 -170°	0.00
2	H18-N1-C2-C3 27°; C4-C5-C6-C7 87°; C5-C6-C7-Cl8 172°; C6-C7-O9-C10 160°; C7-O9-C10-C11 12°	0.11
3	H18-N1-C2-C3 156°; C4-C5-C6-C7 86°; C5-C6-C7-Cl8 174°; C6-C7-O9-C10 158°; C7-O9-C10-C11 16°	0.26
4	H18-N1-C2-C3 27°; C4-C5-C6-C7 86°; C5-C6-C7-Cl8 171°; C6-C7-O9-C10 150°; C7-O9-C10-C11 108°	2.84
5	H18-N1-C2-C3 27°; C4-C5-C6-C7 -91°; C5-C6-C7-Cl8 171°; C6-C7-O9-C10 149°; C7-O9-C10-C11 -70°	3.28

O[C@@H]1C[C@@H](N[C@@H]2C[C@H]3c4cnoc4C[C@@H]3CS2)Cc2ccncc21

conformer	shape	energy above the lowest (kJ/mol)
1	H25-O1-C2-C3 82°; C3-C4-N5-C6 -179°; C4-N5-C6-C7 -174°; N5 on C6 axial; C9 on C8 equatorial; C14 on C15 equatorial	0.00
2	H25-O1-C2-C3 -64°; C3-C4-N5-C6 -170°; C4-N5-C6-C7 -169°; N5 on C6 axial; C9 on C8 equatorial; C14 on C15 equatorial	3.59
3	H25-O1-C2-C3 -69°; C3-C4-N5-C6 -76°; C4-N5-C6-C7 -144°; N5 on C6 axial; C9 on C8 equatorial; C14 on C15 equatorial	4.20
4	H25-O1-C2-C3 167°; C3-C4-N5-C6 -72°; C4-N5-C6-C7 -139°; N5 on C6 axial; C9 on C8 equatorial; C14 on C15 equatorial	5.08
5	H25-O1-C2-C3 165°; C3-C4-N5-C6 30°; C4-N5-C6-C7 -168°; N5 on C6 axial; C9 on C8 equatorial; C14 on C15 equatorial	6.36